Enthalpies of isomers (calculated, isolated molecules, 298.15 K)

C6H12BrN (±0.8 kJ/mol):

| isomer | ΔH relative to the lowest isomer listed (kJ/mol) |
| --- | --- |
| CC(C)[C@@H]1NC[C@H]1Br | 0.0 |
| CC(C)[C@@H]1NC[C@@H]1Br | 6.2 |

C8H17N3O5 (±3 kJ/mol):

| isomer | ΔH relative to the lowest isomer listed (kJ/mol) |
| --- | --- |
| COCO[C@@H]1[C@@H](C(N)=O)CN(CO)[C@@H]1NO | 0.0 |
| CCOCO[C@@H]1OCC[C@@H](NN)[C@@H]1[N+](=O)[O-] | 217.7 |

C16H25N5O2 (±1.4 kJ/mol):

| isomer | ΔH relative to the lowest isomer listed (kJ/mol) |
| --- | --- |
| CC(=O)[C@@H]1CC[C@@H](CCN(C)C)[C@H](C(=O)Nc2ccnnn2)C1 | 0.0 |
| CC(=O)[C@@H]1CC[C@H](CCN(C)C)[C@@H](C(=O)Nc2ccnnn2)C1 | 10.9 |
| CC(=O)[C@@H]1CC[C@@H](CCN(C)C)[C@@H](C(=O)Nc2ccnnn2)C1 | 21.4 |
| CC(=O)[C@@H]1CC[C@H](CCN(C)C)[C@H](C(=O)Nc2ccnnn2)C1 | 24.5 |

C11H7F3 (±1 kJ/mol):

| isomer | ΔH relative to the lowest isomer listed (kJ/mol) |
| --- | --- |
| C#C/C=C/c1ccc(C(F)(F)F)cc1 | 0.0 |
| C#C/C=C\c1ccc(C(F)(F)F)cc1 | 2.4 |

C10H18N2O5S (±1.2 kJ/mol):

| isomer | ΔH relative to the lowest isomer listed (kJ/mol) |
| --- | --- |
| NCC1(C(=O)S(=O)(=O)[C@@H]2CNC[C@@H](O)C2)COC1 | 0.0 |
| NCC1(C(=O)S(=O)(=O)[C@@H]2CNC[C@H](O)C2)COC1 | 2.9 |

C11H23N3O2 (±1.1 kJ/mol):

| isomer | ΔH relative to the lowest isomer listed (kJ/mol) |
| --- | --- |
| NN[C@@H]1CCCCC[C@@](CCO)(C(N)=O)C1 | 0.0 |
| NN[C@@H]1CCCCC[C@](CCO)(C(N)=O)C1 | 15.4 |